Effects of one substituent, computed (isolated molecules)

Length of the C-N bond

substituent	molecule	length of the C-N bond (Å)
H	CS(=O)(=O)NC(=O)O	1.375
aminomethyl	CS(=O)(=O)N(CN)C(=O)O	1.418
amino	CS(=O)(=O)N(N)C(=O)O	1.423
4-aminophenyl	CS(=O)(=O)N(C(=O)O)c1ccc(N)cc1	1.434
acetamido	CC(=O)NN(C(=O)O)S(C)(=O)=O	1.437
nitro	CS(=O)(=O)N(C(=O)O)[N+](=O)[O-]	1.445

Length of the C:O bond

substituent	molecule	length of the C:O bond (Å)
fluoro	Fc1ccno1	1.323
nitro	O=[N+]([O-])c1ccno1	1.329
methoxy	COc1ccno1	1.330
hydroxy	Oc1ccno1	1.333
acetoxy	CC(=O)Oc1ccno1	1.333
amino	Nc1ccno1	1.336
chloro	Clc1ccno1	1.336
bromo	Brc1ccno1	1.336
trifluoromethyl	FC(F)(F)c1ccno1	1.338
acetamido	CC(=O)Nc1ccno1	1.339
H	c1cnoc1	1.340
dimethylamino	CN(C)c1ccno1	1.340
methylsulfonyl	CS(=O)(=O)c1ccno1	1.341
methylthio	CSc1ccno1	1.343
methoxycarbonyl	COC(=O)c1ccno1	1.343
carboxy	O=C(O)c1ccno1	1.343
methyl	Cc1ccno1	1.345
benzyl	c1ccc(Cc2ccno2)cc1	1.345
ethyl	CCc1ccno1	1.346
aminomethyl	NCc1ccno1	1.346
cyclopropyl	c1cc(C2CC2)on1	1.346
isopropyl	CC(C)c1ccno1	1.346
cyano	N#Cc1ccno1	1.346
vinyl	C=Cc1ccno1	1.346
hydroxymethyl	OCc1ccno1	1.346
tert-butyl	CC(C)(C)c1ccno1	1.346
phenyl	c1ccc(-c2ccno2)cc1	1.346
formyl	O=Cc1ccno1	1.347
carbamoyl	NC(=O)c1ccno1	1.347
acetyl	CC(=O)c1ccno1	1.347
ethynyl	C#Cc1ccno1	1.350

Length of the C=S bond

substituent	molecule	length of the C=S bond (Å)
nitro	O=[N+]([O-])C(=S)Cc1ccc([N+](=O)[O-])cc1	1.597
H	O=[N+]([O-])c1ccc(CC=S)cc1	1.613
chloromethyl	O=[N+]([O-])c1ccc(CC(=S)CCl)cc1	1.619
acetyl	CC(=O)C(=S)Cc1ccc([N+](=O)[O-])cc1	1.620
propynyl	CC#CC(=S)Cc1ccc([N+](=O)[O-])cc1	1.630
amino	NC(=S)Cc1ccc([N+](=O)[O-])cc1	1.642